# Isomers, calculated (gas phase, 298.15 K, ±3 kJ/mol)

## C12H14N2O2

| isomer | relative enthalpy (kJ/mol) |
| --- | --- |
| CC(C)(C)c1ccc2nc(C(=O)O)[nH]c2c1 | 0 |
| CC(=O)Nc1ccc2cc(N(C)C)oc2c1 | 127 |
| CC(=O)Nc1cc2ccc(N(C)C)cc2o1 | 143 |
| CCCOc1cc(OC)nc2cnccc12 | 151 |
| c1cc2cc(CO[C@H]3CCCO3)cnc2[nH]1 | 165 |

## C9H9NO2S2

| isomer | relative enthalpy (kJ/mol) |
| --- | --- |
| O=[N+]([O-])c1ccc([C@H]2CSCS2)cc1 | 0 |
| C=C[C@H](S/C=C/c1cccs1)[N+](=O)[O-] | 139 |

## C6H10O2

| isomer | relative enthalpy (kJ/mol) |
| --- | --- |
| C/C(C=O)=C\CCO | 0 |
| C=CC[C@H](O)CC=O | 11 |
| C=CC(=O)CCOC | 45 |
| C/C=C/[C@H](C=O)OC | 67 |

## C10H18F3NO2

| isomer | relative enthalpy (kJ/mol) |
| --- | --- |
| CC(C)(C)[C@H](CC(F)(F)F)C(=O)NCCO | 0 |
| CC(C)[C@]1(CO)CC[C@H](C(F)(F)F)[C@@H](N)O1 | 60 |
| CN(CCO)[C@H]1CCCC[C@@H]1OC(F)(F)F | 104 |